Bond lengths and angles (computed, isolated molecules, atoms numbered as in the SMILES, hydrogens last)

**O=C/C=C\C=C/Cc1ccccc1**

{"bond": "O1=C2", "length_angstrom": 1.214}
{"bond": "C2-C3", "length_angstrom": 1.464}
{"bond": "C3=C4", "length_angstrom": 1.350}
{"bond": "C4-C5", "length_angstrom": 1.450}
{"bond": "C5=C6", "length_angstrom": 1.345}
{"bond": "C6-C7", "length_angstrom": 1.498}
{"bond": "C7-C8", "length_angstrom": 1.513}
{"bond": "C8:C9", "length_angstrom": 1.392}
{"bond": "C9:C10", "length_angstrom": 1.392}
{"bond": "C10:C11", "length_angstrom": 1.389}
{"bond": "C11:C12", "length_angstrom": 1.392}
{"bond": "C12:C13", "length_angstrom": 1.389}
{"bond": "C13:C8", "length_angstrom": 1.396}

{"angle": "O1-C2-C3", "value_degrees": 122.6}
{"angle": "C2-C3-C4", "value_degrees": 125.2}
{"angle": "C3-C4-C5", "value_degrees": 126.6}
{"angle": "C4-C5-C6", "value_degrees": 124.9}
{"angle": "C5-C6-C7", "value_degrees": 127.5}
{"angle": "C6-C7-C8", "value_degrees": 111.3}
{"angle": "C7-C8-C9", "value_degrees": 121.1}
{"angle": "C7-C8-C13", "value_degrees": 120.1}
{"angle": "C9-C8-C13", "value_degrees": 118.8}
{"angle": "C8-C9-C10", "value_degrees": 120.7}
{"angle": "C9-C10-C11", "value_degrees": 120.1}
{"angle": "C10-C11-C12", "value_degrees": 119.6}
{"angle": "C11-C12-C13", "value_degrees": 120.1}
{"angle": "C12-C13-C8", "value_degrees": 120.6}

**O=C/C=C\C=C\Cc1ccccc1**

{"bond": "O1=C2", "length_angstrom": 1.215}
{"bond": "C2-C3", "length_angstrom": 1.464}
{"bond": "C3=C4", "length_angstrom": 1.349}
{"bond": "C4-C5", "length_angstrom": 1.450}
{"bond": "C5=C6", "length_angstrom": 1.341}
{"bond": "C6-C7", "length_angstrom": 1.502}
{"bond": "C7-C8", "length_angstrom": 1.503}
{"bond": "C8:C9", "length_angstrom": 1.394}
{"bond": "C9:C10", "length_angstrom": 1.391}
{"bond": "C10:C11", "length_angstrom": 1.391}
{"bond": "C11:C12", "length_angstrom": 1.391}
{"bond": "C12:C13", "length_angstrom": 1.391}
{"bond": "C13:C8", "length_angstrom": 1.394}

{"angle": "O1-C2-C3", "value_degrees": 122.7}
{"angle": "C2-C3-C4", "value_degrees": 124.7}
{"angle": "C3-C4-C5", "value_degrees": 127.0}
{"angle": "C4-C5-C6", "value_degrees": 121.5}
{"angle": "C5-C6-C7", "value_degrees": 125.5}
{"angle": "C6-C7-C8", "value_degrees": 114.1}
{"angle": "C7-C8-C9", "value_degrees": 120.6}
{"angle": "C7-C8-C13", "value_degrees": 120.6}
{"angle": "C9-C8-C13", "value_degrees": 118.8}
{"angle": "C8-C9-C10", "value_degrees": 120.7}
{"angle": "C9-C10-C11", "value_degrees": 120.1}
{"angle": "C10-C11-C12", "value_degrees": 119.7}
{"angle": "C11-C12-C13", "value_degrees": 120.1}
{"angle": "C12-C13-C8", "value_degrees": 120.7}